# Reaction energies, computed (isolated molecules, 298.15 K, ±0.03 eV)

| reaction | reaction enthalpy (eV) | ΔG (eV) |
| --- | --- | --- |
| OB(O)C1CCCNC1 + ClCl -> OB(O)C1CNCCC1Cl + Cl | -1.312 | -1.327 |
| OB(O)C1CCCNC1 + ClCl -> OB(O)C1CCCNC1Cl + Cl | -1.653 | -1.631 |